Distorted molecules: calculated positions (Å), displacements from the relaxed shape (Å), forces (kJ/mol/Å, ±0.9) and work on the way back, half of force times distance (kJ/mol); atoms in the order of the SMILES, hydrogens last

**CC(=O)C/C=[N+](/C)[O-]**

Positions:
C1 -2.185 -1.291 0.747
C2 -0.669 -1.317 0.655
O3 0.039 -1.678 1.531
C4 -0.188 -0.984 -0.828
C5 1.050 -0.117 -0.655
N6 0.741 1.149 -0.215
C7 1.837 2.130 -0.161
O8 -0.345 1.558 0.124
H9 -2.506 -0.196 0.672
H10 -2.717 -1.864 0.058
H11 -2.443 -1.589 1.793
H12 -0.918 -0.532 -1.398
H13 0.230 -1.883 -1.321
H14 2.023 -0.290 -1.043
H15 2.663 1.677 -0.406
H16 1.550 2.922 -0.618
H17 1.957 2.282 0.918

Displacements:
C1 0.004 -0.020 -0.043
C2 0.031 -0.031 0.040
O3 -0.029 -0.131 0.021
C4 -0.015 0.001 -0.036
C5 0.063 -0.052 0.074
N6 -0.031 0.035 0.005
C7 -0.012 0.037 -0.088
O8 0.030 0.074 -0.076
H9 0.030 0.054 0.043
H10 -0.053 0.041 0.018
H11 0.010 0.016 0.005
H12 0.050 0.003 -0.010
H13 0.112 0.049 -0.072
H14 0.032 0.020 -0.013
H15 -0.114 -0.014 0.059
H16 -0.005 -0.066 -0.007
H17 0.018 -0.038 -0.067

Forces:
C1 39.4 252.5 308.1
C2 -221.2 -44.1 -319.9
O3 119.4 -4.5 99.3
C4 387.1 -124.7 257.4
C5 -287.2 265.3 36.7
N6 421.7 -285.3 -215.2
C7 -233.2 -336.9 566.1
O8 -308.8 50.9 89.1
H9 38.8 -135.6 -18.7
H10 -48.5 -89.7 -126.8
H11 3.5 3.1 -84.9
H12 -154.1 98.8 -102.9
H13 -76.7 4.4 34.9
H14 47.5 -8.1 -2.7
H15 433.0 -195.0 -205.4
H16 -143.4 490.1 -295.6
H17 -17.1 59.1 -19.4

Work:
C1 9.1
C2 9.1
O3 0.4
C4 7.6
C5 14.6
N6 12.1
C7 29.7
O8 6.1
H9 3.5
H10 1.7
H11 0.2
H12 3.2
H13 5.4
H14 -0.7
H15 29.4
H16 14.8
H17 0.6

Sum of the work: 146.8 kJ/mol. Energy above the relaxed shape: 142.1 kJ/mol

**C=C(C)C[C@H](O)C(F)F**

Positions:
C1 0.008 0.865 -2.009
C2 -0.132 -0.069 -1.092
C3 -1.156 -0.881 -1.379
C4 0.791 -0.250 0.063
C5 0.006 0.257 0.931
O6 -0.487 1.535 1.166
C7 0.638 0.179 2.411
F8 1.772 0.720 2.325
F9 0.989 -1.144 2.752
H10 -0.332 1.072 -2.804
H11 0.937 1.464 -1.942
H12 -0.760 -2.018 -1.693
H13 -1.855 -0.920 -2.415
H14 -1.919 -1.078 -0.772
H15 0.844 -1.290 0.135
H16 1.635 0.264 0.010
H17 -0.866 -0.388 1.214
H18 -0.591 1.703 0.185
H19 0.136 0.595 3.424

Displacements:
C1 -0.122 -0.005 0.128
C2 -0.040 0.065 0.191
C3 0.019 0.266 0.124
C4 0.072 0.020 0.087
C5 0.081 0.032 -0.251
O6 -0.050 -0.048 0.103
C7 -0.083 0.060 -0.054
F8 -0.180 0.053 -0.001
F9 0.090 0.052 -0.017
H10 0.132 0.083 0.228
H11 0.007 -0.115 0.027
H12 -0.011 0.132 -0.135
H13 -0.136 0.031 0.010
H14 -0.029 0.072 -0.093
H15 -0.148 0.024 -0.008
H16 0.002 -0.054 0.108
H17 0.100 0.009 -0.111
H18 0.044 -0.045 0.050
H19 -0.088 -0.013 0.124

Forces:
C1 824.1 46.9 937.9
C2 319.5 334.9 -296.0
C3 -378.4 -853.0 -623.1
C4 112.9 -316.8 -802.6
C5 -772.6 8.9 1681.7
O6 25.7 178.4 -491.3
C7 -206.5 -254.6 215.9
F8 424.3 285.1 -20.9
F9 -93.1 -7.0 -31.0
H10 -589.6 176.3 -989.6
H11 -26.3 -3.1 39.5
H12 -49.3 220.9 134.4
H13 217.0 156.9 201.1
H14 -250.8 -65.7 327.8
H15 75.1 -146.2 75.6
H16 393.8 171.0 -92.3
H17 21.2 -11.4 -119.0
H18 -64.9 155.5 128.5
H19 18.0 -77.2 -276.3

Work:
C1 -9.6
C2 23.8
C3 155.7
C4 34.0
C5 242.2
O6 30.2
C7 4.9
F8 30.6
F9 4.1
H10 144.4
H11 -0.6
H12 -5.8
H13 11.3
H14 14.0
H15 7.6
H16 9.2
H17 -7.6
H18 1.7
H19 17.4

Sum of the work: 707.5 kJ/mol. Energy above the relaxed shape: 681.4 kJ/mol

**COc1ccc(P(=O)(O)O)o1**

Positions:
C1 -2.164 2.673 0.556
O2 -0.953 2.233 -0.047
C3 -0.666 0.681 0.164
C4 -1.374 -0.073 0.762
C5 -0.551 -1.223 0.567
C6 0.525 -0.823 -0.159
P7 1.911 -1.752 -0.715
O8 1.855 -3.138 -0.266
O9 3.234 -0.983 -0.270
O10 1.911 -1.451 -2.264
O11 0.429 0.526 -0.434
H12 -3.017 2.157 0.114
H13 -2.229 3.736 0.360
H14 -2.141 2.493 1.631
H15 -2.308 -0.010 1.287
H16 -0.722 -2.228 0.912
H17 3.584 -1.358 0.544
H18 2.723 -1.720 -2.703

Displacements:
C1 0.000 0.000 0.000
O2 0.000 0.000 0.000
C3 0.047 -0.258 0.035
C4 0.000 0.000 0.000
C5 0.000 0.000 0.000
C6 0.000 0.000 0.000
P7 0.000 0.000 0.000
O8 0.000 0.000 0.000
O9 0.000 0.000 0.000
O10 0.000 0.000 0.000
O11 0.000 0.000 0.000
H12 0.000 0.000 0.000
H13 0.000 0.000 0.000
H14 0.000 0.000 0.000
H15 0.000 0.000 0.000
H16 0.000 0.000 0.000
H17 0.000 0.000 0.000
H18 0.000 0.000 0.000

Forces:
C1 52.9 -59.7 -18.9
O2 38.0 -323.1 57.3
C3 79.9 1752.0 -476.6
C4 -533.1 -784.5 503.2
C5 56.9 -191.9 13.9
C6 132.0 -181.6 -31.5
P7 18.9 -24.8 -4.5
O8 -2.2 4.1 0.2
O9 -8.9 -0.2 2.0
O10 -5.7 2.8 8.1
O11 181.6 -233.5 -49.7
H12 -16.1 6.6 3.6
H13 -4.1 6.8 0.2
H14 -12.2 7.6 11.9
H15 12.3 24.1 -12.9
H16 9.0 -6.0 -3.7
H17 0.2 0.9 -1.4
H18 0.7 0.5 -1.1

Work:
C1 0.0
O2 0.0
C3 232.5
C4 0.0
C5 0.0
C6 0.0
P7 0.0
O8 0.0
O9 0.0
O10 0.0
O11 0.0
H12 0.0
H13 0.0
H14 0.0
H15 0.0
H16 0.0
H17 0.0
H18 0.0

Sum of the work: 232.5 kJ/mol. Energy above the relaxed shape: 247.1 kJ/mol

**C=CC[C@H](C=C)OC/C=C/C(=C)C**

Positions:
C1 -1.806 3.678 -2.269
C2 -0.981 3.020 -1.457
C3 -1.369 2.469 -0.123
C4 -1.148 0.965 -0.018
C5 -2.050 0.197 -0.936
C6 -1.614 -0.623 -1.891
O7 -1.403 0.635 1.344
C8 -1.067 -0.704 1.686
C9 0.406 -0.954 1.627
C10 0.959 -1.890 0.845
C11 2.389 -2.178 0.752
C12 2.904 -3.160 -0.084
C13 3.340 -1.377 1.590
H14 -2.839 3.852 -1.997
H15 -1.471 4.062 -3.223
H16 0.047 2.861 -1.766
H17 -2.417 2.689 0.089
H18 -0.772 2.933 0.666
H19 -0.106 0.730 -0.268
H20 -3.115 0.346 -0.782
H21 -2.297 -1.146 -2.545
H22 -0.554 -0.779 -2.045
H23 -1.436 -0.828 2.704
H24 -1.593 -1.413 1.040
H25 1.026 -0.319 2.251
H26 0.308 -2.495 0.221
H27 2.123 -3.713 -0.674
H28 3.871 -3.376 -0.168
H29 3.261 -0.314 1.359
H30 4.366 -1.692 1.415
H31 3.118 -1.494 2.651

Displacements:
C1 0.000 0.000 0.000
C2 0.000 0.000 0.000
C3 0.000 0.000 0.000
C4 0.000 0.000 0.000
C5 0.000 0.000 0.000
C6 0.000 0.000 0.000
O7 0.000 0.000 0.000
C8 0.000 0.000 0.000
C9 0.000 0.000 0.000
C10 0.000 0.000 0.000
C11 0.000 0.000 0.000
C12 0.084 -0.019 -0.008
C13 0.000 0.000 0.000
H14 0.000 0.000 0.000
H15 0.000 0.000 0.000
H16 0.000 0.000 0.000
H17 0.000 0.000 0.000
H18 0.000 0.000 0.000
H19 0.000 0.000 0.000
H20 0.000 0.000 0.000
H21 0.000 0.000 0.000
H22 0.000 0.000 0.000
H23 0.000 0.000 0.000
H24 0.000 0.000 0.000
H25 0.000 0.000 0.000
H26 0.000 0.000 0.000
H27 0.000 0.000 0.000
H28 0.000 0.000 0.000
H29 0.000 0.000 0.000
H30 0.000 0.000 0.000
H31 0.000 0.000 0.000

Forces:
C1 2.3 0.9 -2.5
C2 -3.0 0.8 -0.1
C3 1.2 -0.8 1.7
C4 -3.3 0.6 -1.6
C5 -2.1 -1.7 -1.9
C6 -1.0 2.6 3.4
O7 1.3 -1.7 1.7
C8 -3.5 -0.2 -0.4
C9 6.2 3.7 3.5
C10 19.3 -28.3 -23.1
C11 134.8 -120.1 -94.4
C12 -622.5 171.2 85.5
C13 -7.1 9.8 7.2
H14 -0.4 0.0 0.3
H15 -0.9 -1.1 2.2
H16 1.9 -0.3 -0.6
H17 -0.2 0.1 -0.1
H18 -0.1 0.4 -0.4
H19 1.9 -0.1 -0.3
H20 2.3 0.0 -0.1
H21 -0.2 -0.3 -0.5
H22 1.5 -0.8 -0.7
H23 0.7 -0.1 -1.0
H24 0.9 0.6 0.2
H25 -0.8 -0.4 -0.5
H26 -1.0 -0.4 -0.5
H27 114.7 35.7 45.0
H28 354.4 -75.0 -27.5
H29 1.5 2.7 1.5
H30 0.5 0.7 0.8
H31 1.1 1.4 3.1

Work:
C1 0.0
C2 0.0
C3 0.0
C4 0.0
C5 0.0
C6 0.0
O7 0.0
C8 0.0
C9 0.0
C10 0.0
C11 0.0
C12 28.1
C13 0.0
H14 0.0
H15 0.0
H16 0.0
H17 0.0
H18 0.0
H19 0.0
H20 0.0
H21 0.0
H22 0.0
H23 0.0
H24 0.0
H25 0.0
H26 0.0
H27 0.0
H28 0.0
H29 0.0
H30 0.0
H31 0.0

Sum of the work: 28.1 kJ/mol. Energy above the relaxed shape: 26.8 kJ/mol

**N=C(CC=O)OCc1ccc(Cl)cc1**

Positions:
N1 1.547 -1.464 -0.334
C2 0.338 -1.830 -0.299
C3 -0.292 -2.987 0.430
C4 0.603 -3.921 1.197
O5 1.804 -3.850 1.284
O6 -0.560 -1.228 -0.914
C7 -0.239 0.007 -1.685
C8 -0.251 1.219 -0.801
C9 0.921 1.695 -0.216
C10 0.899 2.812 0.610
C11 -0.309 3.452 0.850
Cl12 -0.346 4.843 1.880
C13 -1.489 2.999 0.277
C14 -1.451 1.883 -0.548
H15 2.110 -2.106 0.215
H16 -0.864 -3.588 -0.281
H17 -1.039 -2.600 1.128
H18 0.058 -4.732 1.710
H19 -0.981 0.101 -2.474
H20 0.745 -0.156 -2.117
H21 1.850 1.172 -0.398
H22 1.806 3.184 1.064
H23 -2.416 3.518 0.474
H24 -2.366 1.525 -1.002

Displacements:
N1 0.000 0.000 0.000
C2 0.000 0.000 0.000
C3 0.000 0.000 0.000
C4 0.000 0.000 0.000
O5 0.000 0.000 0.000
O6 0.079 -0.053 0.052
C7 0.000 0.000 0.000
C8 0.000 0.000 0.000
C9 0.000 0.000 0.000
C10 0.000 0.000 0.000
C11 0.000 0.000 0.000
Cl12 0.000 0.000 0.000
C13 0.000 0.000 0.000
C14 0.000 0.000 0.000
H15 0.000 0.000 0.000
H16 0.000 0.000 0.000
H17 0.000 0.000 0.000
H18 0.000 0.000 0.000
H19 0.000 0.000 0.000
H20 0.000 0.000 0.000
H21 0.000 0.000 0.000
H22 0.000 0.000 0.000
H23 0.000 0.000 0.000
H24 0.000 0.000 0.000

Forces:
N1 87.3 -11.0 26.3
C2 313.6 -204.9 207.8
C3 18.7 -29.0 24.0
C4 -0.6 -0.8 0.9
O5 -3.6 -2.9 2.1
O6 -446.1 347.4 -333.3
C7 53.4 -54.1 56.8
C8 -8.0 -12.0 1.8
C9 7.9 -1.9 2.0
C10 0.2 -3.7 -4.8
C11 0.3 1.5 1.8
Cl12 -0.1 -0.8 -0.8
C13 -4.3 2.7 0.3
C14 0.3 -3.0 -1.9
H15 1.3 6.2 -3.6
H16 0.4 -0.4 -0.5
H17 0.9 0.7 0.0
H18 0.5 -2.5 1.4
H19 -16.9 -35.8 20.8
H20 -2.9 5.7 -2.3
H21 -3.3 0.1 0.9
H22 0.0 0.2 0.4
H23 1.2 -1.5 -0.6
H24 -0.4 0.4 0.6

Work:
N1 0.0
C2 0.0
C3 0.0
C4 0.0
O5 0.0
O6 35.5
C7 0.0
C8 0.0
C9 0.0
C10 0.0
C11 0.0
Cl12 0.0
C13 0.0
C14 0.0
H15 0.0
H16 0.0
H17 0.0
H18 0.0
H19 0.0
H20 0.0
H21 0.0
H22 0.0
H23 0.0
H24 0.0

Sum of the work: 35.5 kJ/mol. Energy above the relaxed shape: 32.3 kJ/mol